Effects of one substituent, computed (isolated molecules, 298.15 K, ±0.02 eV)

Bond dissociation enthalpy:

| substituent | molecule | product | bond dissociation enthalpy (eV) |
| --- | --- | --- | --- |
| bromo | CC(=O)NCCCBr | CC(=O)NC[CH]CBr + [H] | 4.205 |
| benzyl | CC(=O)NCCCCc1ccccc1 | CC(=O)NC[CH]CCc1ccccc1 + [H] | 4.213 |
| aminomethyl | CC(=O)NCCCCN | CC(=O)NC[CH]CCN + [H] | 4.257 |
| carboxy | CC(=O)NCCCC(=O)O | CC(=O)NC[CH]CC(=O)O + [H] | 4.267 |
| tert-butyl | CC(=O)NCCCC(C)(C)C | CC(=O)NC[CH]CC(C)(C)C + [H] | 4.271 |
| methylthio | CSCCCNC(C)=O | CSC[CH]CNC(C)=O + [H] | 4.273 |
| allyl | C=CCCCCNC(C)=O | C=CCC[CH]CNC(C)=O + [H] | 4.274 |
| isopropyl | CC(=O)NCCCC(C)C | CC(=O)NC[CH]CC(C)C + [H] | 4.277 |
| dimethylamino | CC(=O)NCCCN(C)C | CC(=O)NC[CH]CN(C)C + [H] | 4.296 |
| hydroxymethyl | CC(=O)NCCCCO | CC(=O)NC[CH]CCO + [H] | 4.297 |
| cyclopropyl | CC(=O)NCCCC1CC1 | CC(=O)NC[CH]CC1CC1 + [H] | 4.301 |
| cyanomethyl | CC(=O)NCCCCC#N | CC(=O)NC[CH]CCC#N + [H] | 4.308 |
| formyl | CC(=O)NCCCC=O | CC(=O)NC[CH]CC=O + [H] | 4.318 |
| phenyl | CC(=O)NCCCc1ccccc1 | CC(=O)NC[CH]Cc1ccccc1 + [H] | 4.318 |
| vinyl | C=CCCCNC(C)=O | C=CC[CH]CNC(C)=O + [H] | 4.322 |
| methyl | CCCCNC(C)=O | CC[CH]CNC(C)=O + [H] | 4.326 |
| methoxycarbonyl | COC(=O)CCCNC(C)=O | COC(=O)C[CH]CNC(C)=O + [H] | 4.335 |
| nitro | CC(=O)NCCC[N+](=O)[O-] | CC(=O)NC[CH]C[N+](=O)[O-] + [H] | 4.356 |
| cyano | CC(=O)NCCCC#N | CC(=O)NC[CH]CC#N + [H] | 4.356 |
| acetamido | CC(=O)NCCCNC(C)=O | CC(=O)NC[CH]CNC(C)=O + [H] | 4.393 |

Proton affinity:

| substituent | molecule | product | proton affinity (eV) |
| --- | --- | --- | --- |
| fluoro | O=CCC(O)CF | O=CCC([OH2+])CF | 8.454 |
| trifluoromethyl | O=CCC(O)CC(F)(F)F | O=CCC([OH2+])CC(F)(F)F | 8.464 |
| nitro | O=CCC(O)C[N+](=O)[O-] | O=CCC([OH2+])C[N+](=O)[O-] | 8.494 |
| chloro | O=CCC(O)CCl | O=CCC([OH2+])CCl | 8.511 |
| mercapto | O=CCC(O)CS | O=CCC([OH2+])CS | 8.695 |
| ethynyl | C#CCC(O)CC=O | C#CCC([OH2+])CC=O | 8.699 |
| isopropyl | CC(C)CC(O)CC=O | CC(C)CC([OH2+])CC=O | 8.777 |
| vinyl | C=CCC(O)CC=O | C=CCC([OH2+])CC=O | 8.795 |
| methylthio | CSCC(O)CC=O | CSCC([OH2+])CC=O | 8.811 |
| methylsulfonyl | CS(=O)(=O)CC(O)CC=O | CS(=O)(=O)CC([OH2+])CC=O | 8.861 |
| cyclopropyl | O=CCC(O)CC1CC1 | O=CCC([OH2+])CC1CC1 | 8.865 |
| tert-butyl | CC(C)(C)CC(O)CC=O | CC(C)(C)CC([OH2+])CC=O | 8.868 |
| formyl | O=CCC(O)CC=O | O=CCC([OH2+])CC=O | 8.870 |
| phenyl | O=CCC(O)Cc1ccccc1 | O=CCC([OH2+])Cc1ccccc1 | 8.888 |
| methoxy | COCC(O)CC=O | COCC([OH2+])CC=O | 8.907 |
| carboxy | O=CCC(O)CC(=O)O | O=CCC([OH2+])CC(=O)O | 8.942 |
| acetyl | CC(=O)CC(O)CC=O | CC(=O)CC([OH2+])CC=O | 9.103 |
| methoxycarbonyl | COC(=O)CC(O)CC=O | COC(=O)CC([OH2+])CC=O | 9.123 |
| acetoxy | CC(=O)OCC(O)CC=O | CC(=O)OCC([OH2+])CC=O | 9.127 |
| hydroxymethyl | O=CCC(O)CCO | O=CCC([OH2+])CCO | 9.186 |